Isomers of C7H10O4S, calculated (gas phase, 298.15 K, ±0.2 kcal/mol)

isomer	relative enthalpy (kcal/mol)
C=C[C@H](O)/C=C/C(=O)S(C)(=O)=O	0.0
C=C[C@H](O)/C=C\C(=O)S(C)(=O)=O	2.2